Reaction thermochemistry, calculated (gas phase, 298.15 K, ±3 kJ/mol)

reaction: type; heat of reaction (kJ/mol); ΔG (kJ/mol)
C1COC2CCCC2C1 + chlorine, ClCl → ClC1CCC2CCCOC12 + hydrogen chloride, Cl: chlorination of a saturated carbon; -131.6; -128.1
C1COC2CCCC2C1 + chlorine, ClCl → ClC12CCCC1CCCO2 + hydrogen chloride, Cl: chlorination of a saturated carbon; -150.8; -146.7
C1COC2CCOC2C1 + chlorine, ClCl → ClC1COC2CCCOC12 + hydrogen chloride, Cl: chlorination of a saturated carbon; -124.7; -122.3
C1COC2CCOC2C1 + chlorine, ClCl → ClC1CCOC2CCOC12 + hydrogen chloride, Cl: chlorination of a saturated carbon; -130.1; -127.3
C1COC2CCSC2C1 + chlorine, ClCl → ClC1CSC2CCCOC12 + hydrogen chloride, Cl: chlorination of a saturated carbon; -119.2; -116.8
C1COC2CCSC2C1 + hydrogen peroxide, OO → O=S1CCC2OCCCC21 + water, O: oxidation of the sulfur atom with hydrogen peroxide; -212.5; -208.0
C1COC2CNC2C1 + chlorine, ClCl → ClC1CCOC2CNC12 + hydrogen chloride, Cl: chlorination of a saturated carbon; -132.4; -129.9
C1COC2CNC2C1 + chlorine, ClCl → ClC1CCC2NCC2O1 + hydrogen chloride, Cl: chlorination of a saturated carbon; -139.1; -136.6
C1COC2COCC2C1 + chlorine, ClCl → ClC1CCOC2COCC12 + hydrogen chloride, Cl: chlorination of a saturated carbon; -130.0; -127.6
C1COC2COCC2C1 + chlorine, ClCl → ClC1CCC2COCC2O1 + hydrogen chloride, Cl: chlorination of a saturated carbon; -143.3; -141.1
C1COC2CSCOC2C1 + chlorine, ClCl → ClC1SCOC2CCCOC21 + hydrogen chloride, Cl: chlorination of a saturated carbon; -116.0; -113.0
C1COC2CSCOC2C1 + chlorine, ClCl → ClC12CCCOC1CSCO2 + hydrogen chloride, Cl: chlorination of a saturated carbon; -138.5; -133.9